Computed enthalpies of isomers (gas phase, 298.15 K)

**C10H10O2 (±0.2 kcal/mol)**

isomer,enthalpy above the lowest of these (kcal/mol)
O=C[C@H]1O[C@H]1Cc1ccccc1,1.3
O=C[C@H]1O[C@@H]1Cc1ccccc1,0.0

**C9H20NP (±0.2 kcal/mol)**

isomer,enthalpy above the lowest of these (kcal/mol)
CN(C)[C@H]1CCC[C@H]1P(C)C,0.7
CN(C)[C@H]1CCC[C@@H]1P(C)C,0.0

**C11H22BN3O5 (±0.3 kcal/mol)**

isomer,enthalpy above the lowest of these (kcal/mol)
CCO[C@]1(N(C)C)[C@@H]2C[C@H](C(=O)O)[C@@H]2[C@]1(NN)B(O)O,4.2
CCO[C@]1(N(C)C)[C@H]2C[C@@H](C(=O)O)[C@H]2[C@]1(NN)B(O)O,0.0

**C5H4Cl2O (±0.4 kcal/mol)**

isomer,enthalpy above the lowest of these (kcal/mol)
ClC(Cl)c1ccco1,1.0
Cc1coc(Cl)c1Cl,0.4
ClCc1ccc(Cl)o1,0.0

**C7H15NOSSi (±0.2 kcal/mol)**

isomer,enthalpy above the lowest of these (kcal/mol)
C[S@](=O)/N=C\C=C/[Si](C)(C)C,7.4
C[S@](=O)/N=C\C=C\[Si](C)(C)C,4.5
C[S@](=O)/N=C/C=C\[Si](C)(C)C,1.5
C[S@](=O)/N=C/C=C/[Si](C)(C)C,0.0

**C6H8N2O4S (±0.6 kcal/mol)**

isomer,enthalpy above the lowest of these (kcal/mol)
CS(=O)(=O)COC(=O)c1cc[nH]n1,22.0
O=C(COc1cnsn1)OCCO,16.0
COC(=O)c1c[nH]c(S(C)(=O)=O)n1,10.0
COC(=O)c1nc(S(C)(=O)=O)c[nH]1,8.0
CS(=O)(=O)Cn1cncc1C(=O)O,0.0

**C9H10N2 (±0.2 kcal/mol)**

isomer,enthalpy above the lowest of these (kcal/mol)
N#CC[C@H]1C=CCC[C@H]1C#N,0.2
N#CC[C@H]1C=CCC[C@@H]1C#N,0.0

**C5H6F3NO3S (±0.2 kcal/mol)**

isomer,enthalpy above the lowest of these (kcal/mol)
C[S@](=O)CC(=O)O/N=C\C(F)(F)F,2.1
C[S@](=O)CC(=O)O/N=C/C(F)(F)F,0.0